Cu8 clusters (±0.05 eV), computed:

| isomer | shape | relative energy (eV) |
| --- | --- | --- |
| A | round | 0.0 |
| B | compact | 0.0 |
| C | compact | 0.2 |
| D | compact | 0.2 |
| E | compact | 0.4 |
| F | compact | 0.5 |
| G | compact | 0.5 |

Isomer A (Å):
8
Cu8
Cu     -2.826      1.189     -4.420
Cu      0.813      0.599     -2.876
Cu     -0.905     -0.252     -4.325
Cu     -2.894     -0.734     -2.982
Cu     -1.498     -2.517     -3.788
Cu     -1.475      1.185     -2.432
Cu     -2.432     -0.168     -0.692
Cu     -0.670     -1.095     -2.037

Isomer B (Å):
8
Cu8
Cu      0.163     -2.641     -0.415
Cu     -1.456     -1.071      0.438
Cu     -0.688      1.064      1.153
Cu      1.086      1.365     -0.608
Cu     -1.516     -1.528     -1.930
Cu     -1.162      0.704     -1.187
Cu      0.740     -0.703     -1.731
Cu      0.923     -0.669      0.683

Isomer C (Å):
Cu -0.445 1.003 -0.173
Cu 1.168 0.120 1.445
Cu 1.613 2.066 0.003
Cu -0.604 -0.627 -1.967
Cu -0.142 -1.495 0.234
Cu -2.347 -0.331 -0.279
Cu 1.541 -0.218 -0.920
Cu -1.206 -0.076 1.867


K8 clusters (±0.05 eV):

isomer,shape,neighbours per atom,mean bond (Å),relative energy (eV)
A,round,4.5,4.43,0.0
B,round,4.2,4.39,0.1
C,compact,4.5,4.46,0.1
D,compact,4.5,4.46,0.1

Isomer A (Å):
atom,x,y,z
K,2.079,-2.154,1.617
K,0.075,2.727,-2.517
K,-2.778,0.515,-0.221
K,0.346,-1.683,-2.584
K,-1.844,-3.786,0.413
K,0.923,2.182,1.812
K,3.858,0.589,-1.142
K,-1.523,-0.722,3.817

Isomer B (Å):
K (1.98, -2.43, -3.12); K (-4.19, 0.91, -1.98); K (3.16, 1.68, -1.83); K (-2.32, -1.87, 0.97); K (-0.66, 2.19, 0.21); K (-0.46, 1.13, -4.18); K (-2.18, -2.88, -3.25); K (1.82, -1.41, 1.08)

Isomer C (Å):
K 2.214 -4.857 -0.260
K -0.511 0.755 3.456
K -0.720 1.800 -0.881
K -3.499 -1.280 -2.575
K 2.632 -0.460 0.751
K 0.769 -1.632 -3.058
K -1.306 -2.938 1.004
K -4.420 -0.132 1.575


Na4 clusters (±0.05 eV):

| isomer | shape | neighbours per atom | mean bond (Å) | relative energy (eV) |
| --- | --- | --- | --- | --- |
| A | flat | 2.5 | 3.43 | 0.0 |
| B | flat | 2.0 | 3.47 | 0.2 |
| C | flattened | 2.0 | 3.38 | 0.3 |
| D | round | 3.0 | 3.54 | 0.6 |

Isomer A (Å):
Na (-1.34, 0.71, -0.32); Na (1.95, 1.78, 0.18); Na (0.79, -1.52, 0.32); Na (-2.50, -2.60, -0.19)

Isomer B (Å):
Na (2.70, 0.19, 1.23); Na (1.88, -1.61, 4.50); Na (0.02, -3.33, 6.35); Na (3.81, 1.56, 3.79)

Isomer C (Å):
Na 0.662 -2.560 -2.523
Na 1.315 0.739 -2.208
Na 1.688 -0.268 0.994
Na -1.003 -2.242 0.402